Calculated electron affinities of radicals (gas phase, 298.15 K, ±0.6 kcal/mol)

| radical | anion | electron affinity (kcal/mol) |
| --- | --- | --- |
| [CH2]C(=O)C1CC(C(F)(F)F)C(=O)O1 | [CH2-]C(=O)C1CC(C(F)(F)F)C(=O)O1 | 64.3 |
| CC(=O)[C]1CC(C(F)(F)F)C(=O)O1 | CC(=O)[C-]1CC(C(F)(F)F)C(=O)O1 | 50.0 |
| CC(=O)C1C[C](C(F)(F)F)C(=O)O1 | CC(=O)C1C[C-](C(F)(F)F)C(=O)O1 | 69.3 |
| COC[N]C1CC1C | COC[N-]C1CC1C | 27.3 |
| CC(=O)CC(O)COP([O])(=O)O | CC(=O)CC(O)COP(=O)([O-])O | 105.8 |